# Tautomers, calculated (isolated molecules, 298.15 K, machine-learned potential, ±2 kJ/mol)

| tautomer A | tautomer B | ΔH (A to B) (kJ/mol) | ΔG (A to B) (kJ/mol) |
| --- | --- | --- | --- |
| O=C(O)C1CCCCC2CCCOC21 | OC(O)=C1CCCCC2CCCOC12 | 80.8 | 80.4 |
| O=C(O)C1CCCCCC2NCCC21F | OC(O)=C1CCCCCC2NCCC12F | 77.4 | 75.7 |
| O=C(O)C1CCCCCNC1 | OC(O)=C1CCCCCNC1 | 68.2 | 74.3 |
| O=C(O)C1CCCN1 | OC(O)=C1CCCN1 | 101.7 | 98.9 |